Geometry, calculated (gas phase, Å, at the energy minimum)

OCC/N=C\C=C/C1CC1, C8H13NO

Rotational constants (GHz): 5.656, 0.398, 0.388

23
OCC/N=C\C=C/C1CC1 C8H13NO
N 0.51 1.65 0.99
C 0.07 1.40 2.35
H -0.78 -0.76 1.23
C -1.00 -1.96 -3.19
H 0.39 -0.42 -2.43
O 1.69 3.03 3.07
H -0.32 3.46 2.79
H 0.11 2.49 4.21
H 0.63 1.02 -0.91
H 0.27 -3.49 -2.23
H 1.89 3.01 2.12
H -1.91 -2.43 -2.86
C -0.40 -0.51 0.25
H -0.99 1.14 2.40
C 0.28 0.77 0.08
H -1.06 -1.45 -4.14
C -0.13 -1.31 -2.13
H 0.64 0.57 2.78
H 1.13 -2.52 -3.51
C -0.57 -1.41 -0.73
C 0.30 -2.59 -2.82
C 0.33 2.66 3.16
H -1.08 -2.34 -0.49

CO/N=C/[C@@]1(C#Cc2cn[nH]n2)CC[C@@H](F)NC1, C11H14FN5O

Rotational constants (GHz): 0.483, 0.230, 0.168

32
CO/N=C/[C@@]1(C#Cc2cn[nH]n2)CC[C@@H](F)NC1 C11H14FN5O
H -0.82 2.25 1.44
H -2.05 0.10 1.55
H -2.88 2.06 -1.64
C -2.40 0.24 -0.57
H -3.43 -0.12 -0.49
H -1.51 -1.31 0.65
N 1.25 -0.61 -4.05
N 0.15 -0.59 2.75
H 1.22 -1.61 5.59
N 2.17 -1.13 -4.85
N -1.14 2.39 -0.61
H 3.73 -1.72 -2.23
C 0.55 -0.05 -0.63
N 3.26 -1.62 -4.27
C -0.33 1.93 0.51
C 1.78 -0.79 -2.83
C 0.66 0.04 1.77
O 1.08 -0.78 3.76
C 3.03 -1.42 -2.98
C 0.45 -1.48 4.82
C -1.58 -0.22 0.62
H 0.64 2.41 0.46
C 1.11 -0.38 -1.65
C -2.42 1.76 -0.70
H -0.38 -0.91 5.22
C -0.17 0.39 0.57
H 2.06 -1.14 -5.85
H 1.70 0.37 1.80
H -1.98 -0.16 -1.50
H 0.10 -2.45 4.49
F -3.21 2.26 0.33
H -0.64 2.29 -1.48